Tautomeric equilibria (calculated, isolated molecules, 298.15 K, ±2 kJ/mol):

| tautomer A | tautomer B | ΔH (A to B) (kJ/mol) | ΔG (A to B) (kJ/mol) |
| --- | --- | --- | --- |
| C=CCNC(=O)C(N)C(C)=O | C=CCNC(=O)C(=N)C(C)O | 35 | 39 |
| C=CCNC(=O)C(N)C(C)=O | C=CCN=C(O)C(=N)C(C)O | 81 | 86 |
| C=CCNC(=O)C(N)C(C)=O | C=CCNC(O)=C(N)C(C)=O | 24 | 28 |
| C=CCNC(=O)C(N)C(C)=O | C=CCNC(O)=C(N)C(=C)O | 129 | 134 |
| C#CC1CCC(=O)C(C=O)C1 | C#CC1CCC(=O)C(=CO)C1 | -13 | -9 |
| C#CC1CCC(=O)C(C=O)C1 | C#CC1CC=C(O)C(=CO)C1 | 44 | 46 |
| C#CC1CCC(=O)C(C=O)C1 | C#CC1CCC(O)=C(C=O)C1 | -17 | -13 |
| C#CC1CCC(=O)C(C=O)C1 | C#CC1CC=C(O)C(C=O)C1 | 37 | 37 |
| COc1ccc(C(N)=O)cn1 | COc1ccc(C(=N)O)cn1 | 49 | 50 |
| NC(=O)C1CCCC(F)O1 | NC(O)=C1CCCC(F)O1 | 105 | 103 |
| NC(=O)C1CCCC(F)O1 | N=C(O)C1CCCC(F)O1 | 52 | 54 |
| CN(CS(C)(=O)=O)C(=O)CC=O | CN(CS(C)(=O)=O)C(=O)C=CO | -15 | -12 |
| CN(CS(C)(=O)=O)C(=O)CC=O | CN(CS(C)(=O)=O)C(O)=CC=O | 5 | 10 |
| C#CCc1ncccc1OC | C#CC=C1NC=CC=C1OC | 42 | 43 |
| C=NCC(=O)OC | C=NC=C(O)OC | 63 | 68 |
| CSCC(=O)c1cccc(OC(C)=O)c1 | C=C(O)Oc1cccc(C(O)=CSC)c1 | 133 | 136 |
| CSCC(=O)c1cccc(OC(C)=O)c1 | CSC=C(O)c1cccc(OC(C)=O)c1 | 26 | 26 |
| CSCC(=O)c1cccc(OC(C)=O)c1 | C=C(O)Oc1cccc(C(=O)CSC)c1 | 107 | 109 |